# Calculated molecules in contact (isolated molecules, best geometry found, against the relaxed molecules far apart, machine-learned potential, ±0.4 kJ/mol)

| pair | binding energy (kJ/mol) | closest contact |
| --- | --- | --- |
| chlorine (ClCl) with acrolein (C=CC=O) | 16.4 | Cl···O 2.68 Å |